# Calculated bonds broken and formed (gas phase, 298.15 K, bond dissociation enthalpies in kJ/mol, ±1.9 kJ/mol)

CC(C)(C)CC(C)(C)O + ClCl → CC(C)(O)CCl + CC(C)(C)Cl: ΔH -134.4 kJ/mol
  broken: C-C in CC(C)(C)CC(C)(C)O 344.0, Cl-Cl in ClCl 242.0
  formed: C-Cl in CC(C)(O)CCl 363.1, C-Cl in CC(C)(C)Cl 357.3

CC(C)(C)CC(C)(C)[N+](=O)[O-] + Cl → CC(C)(C)Cl + CC(C)(C)[N+](=O)[O-]: ΔH -5.3 kJ/mol
  broken: C-C in CC(C)(C)CC(C)(C)[N+](=O)[O-] 352.1, Cl-H in Cl 431.1
  formed: C-Cl in CC(C)(C)Cl 357.3, C-H in CC(C)(C)[N+](=O)[O-] 431.2

CC(C)(C)CC1CC1 + S → CS + CC(C)CC1CC1: ΔH 28.3 kJ/mol
  broken: C-C in CC(C)(C)CC1CC1 364.7, S-H in S 380.5
  formed: C-S in CS 311.1, C-H in CC(C)CC1CC1 405.8

CC(C)(C)F + C → CC(C)(C)C + F: ΔH -10.1 kJ/mol
  broken: C-F in CC(C)(C)F 488.6, C-H in C 438.0
  formed: C-C in CC(C)(C)C 366.4, F-H in F 570.3

CC(C)(C)N + ClCl → CCl + CC(C)(N)Cl: ΔH -112.0 kJ/mol
  broken: C-C in CC(C)(C)N 344.8, Cl-Cl in ClCl 242.0
  formed: C-Cl in CCl 349.7, C-Cl in CC(C)(N)Cl 349.1

CC(C)(C)O + O → CO + CC(C)O: ΔH 79.8 kJ/mol
  broken: C-C in CC(C)(C)O 360.6, O-H in O 496.4
  formed: C-O in CO 384.1, C-H in CC(C)O 393.1